## Conformers (calculated, gas phase, atoms numbered as in the SMILES, hydrogens last, from a machine-learned potential, ±0.4 kJ/mol)

### COP(=O)(CC(=O)CS)OC

conformer	shape	energy above the lowest (kJ/mol)
1	C1-O2-P3-O4 33°; O2-P3-C5-C6 79°; P3-C5-C6-O7 -93°; C5-C6-C8-S9 74°; C6-C8-S9-H19 62°	0.0
2	C1-O2-P3-O4 -31°; O2-P3-C5-C6 170°; P3-C5-C6-O7 -124°; C5-C6-C8-S9 50°; C6-C8-S9-H19 -86°	3.5
3	C1-O2-P3-O4 -47°; O2-P3-C5-C6 74°; P3-C5-C6-O7 -107°; C5-C6-C8-S9 72°; C6-C8-S9-H19 62°	3.9
4	C1-O2-P3-O4 -52°; O2-P3-C5-C6 -72°; P3-C5-C6-O7 -95°; C5-C6-C8-S9 75°; C6-C8-S9-H19 62°	4.7
5	C1-O2-P3-O4 30°; O2-P3-C5-C6 86°; P3-C5-C6-O7 -75°; C5-C6-C8-S9 -36°; C6-C8-S9-H19 -46°	6.9

### N#C[C@](N)(S)C[C@H]1CO1

conformer	shape	energy above the lowest (kJ/mol)
1	C2-C3-N4-H10 72°; C2-C3-S5-H12 171°; C2-C3-C6-C7 -55°; C3-C6-C7-C8 -139°; hydrogen bond N4-H···O9 2.16 Å	0.0
2	C2-C3-N4-H10 73°; C2-C3-S5-H12 58°; C2-C3-C6-C7 -54°; C3-C6-C7-C8 -139°; hydrogen bond N4-H···O9 2.16 Å	4.5
3	C2-C3-N4-H10 -58°; C2-C3-S5-H12 -59°; C2-C3-C6-C7 -59°; C3-C6-C7-C8 93°	6.2
4	C2-C3-N4-H10 -69°; C2-C3-S5-H12 53°; C2-C3-C6-C7 -73°; C3-C6-C7-C8 -156°	6.4
5	C2-C3-N4-H10 69°; C2-C3-S5-H12 -43°; C2-C3-C6-C7 56°; C3-C6-C7-C8 98°	8.4

### N#C[C@](N)(S)C[C@@H]1CO1

conformer	shape	energy above the lowest (kJ/mol)
1	C2-C3-N4-H10 167°; C2-C3-S5-H12 -50°; C2-C3-C6-C7 174°; C3-C6-C7-C8 138°; hydrogen bond N4-H···O9 2.15 Å	0.0
2	C2-C3-N4-H10 171°; C2-C3-S5-H12 173°; C2-C3-C6-C7 166°; C3-C6-C7-C8 126°; hydrogen bond N4-H···O9 2.15 Å	0.8
3	C2-C3-N4-H10 -176°; C2-C3-S5-H12 -78°; C2-C3-C6-C7 52°; C3-C6-C7-C8 150°	1.5
4	C2-C3-N4-H10 -59°; C2-C3-S5-H12 175°; C2-C3-C6-C7 56°; C3-C6-C7-C8 -91°	3.5
5	C2-C3-N4-H10 -60°; C2-C3-S5-H12 177°; C2-C3-C6-C7 -63°; C3-C6-C7-C8 -94°	4.7

### CC(=O)NCBF

conformer	shape	energy above the lowest (kJ/mol)
1	C1-C2-N4-C5 -180°; C2-N4-C5-B6 175°; N4-C5-B6-F7 0°	0.0
2	C1-C2-N4-C5 -180°; C2-N4-C5-B6 -180°; N4-C5-B6-F7 -179°	7.4

### O=C(Nc1cn[nH]n1)N[C@H]1CC[C@H]2NC[C@H](C(=O)O)[C@H]2C1

conformer	shape	energy above the lowest (kJ/mol)
1	O1-C2-N3-C4 -177°; C2-N3-C4-C5 176°; O1-C2-N9-C10 0°; C2-N9-C10-C11 -64°; C15-C16-C17-O18 -18°; N9 on C10 equatorial; N14 on C13 axial; C16 on C20 equatorial; hydrogen bond N9-H···N8 1.97 Å	0.0
2	O1-C2-N3-C4 175°; C2-N3-C4-C5 -175°; O1-C2-N9-C10 -2°; C2-N9-C10-C11 76°; C15-C16-C17-O18 -14°; hydrogen bond N9-H···N8 1.99 Å	4.3
3	O1-C2-N3-C4 -180°; C2-N3-C4-C5 -178°; O1-C2-N9-C10 3°; C2-N9-C10-C11 -59°; C15-C16-C17-O18 -93°; hydrogen bond N9-H···N8 1.98 Å	6.4
4	O1-C2-N3-C4 179°; C2-N3-C4-C5 180°; O1-C2-N9-C10 -4°; C2-N9-C10-C11 157°; C15-C16-C17-O18 140°; hydrogen bond N9-H···N8 1.98 Å; hydrogen bond O19-H···N14 1.81 Å	7.8
5	O1-C2-N3-C4 178°; C2-N3-C4-C5 -179°; O1-C2-N9-C10 -4°; C2-N9-C10-C11 163°; C15-C16-C17-O18 -86°; hydrogen bond N9-H···N8 1.98 Å	8.2

### CC[C@H](C#N)c1ccco1

conformer	shape	energy above the lowest (kJ/mol)
1	C1-C2-C3-C4 61°; C2-C3-C6-C7 119°	0.0
2	C1-C2-C3-C4 -59°; C2-C3-C6-C7 -120°	4.4
3	C1-C2-C3-C4 -179°; C2-C3-C6-C7 90°	4.9